# Computed reaction enthalpies from bond strengths (gas phase, 298.15 K, bond dissociation enthalpies in kJ/mol, from a machine-learned potential, ±2 kJ/mol)

CC(=O)COC(=O)C(N)C(N)=O + CCl (chloromethane) → C (methane) + CC(=O)C(Cl)OC(=O)C(N)C(N)=O
Broken: H-C in CC(=O)COC(=O)C(N)C(N)=O 386.3, C-Cl in CCl (chloromethane) 349.7
Formed: H-C in C (methane) 438.0, C-Cl in CC(=O)C(Cl)OC(=O)C(N)C(N)=O 304.4
ΔH = 736.0 - 742.4 = -6.4 kJ/mol

CC(=O)COC(=O)C(N)C=O + F (hydrogen fluoride) → CF (fluoromethane) + NC(C=O)C(=O)OCC=O
Broken: C-C in CC(=O)COC(=O)C(N)C=O 359.2, F-H in F (hydrogen fluoride) 570.3
Formed: C-F in CF (fluoromethane) 461.5, C-H in NC(C=O)C(=O)OCC=O 377.9
ΔH = 929.5 - 839.4 = 90.1 kJ/mol